Calculated positions (Å), displacements from the relaxed shape (Å), forces (kcal/mol/Å, ±0.2) and work on the way back, half of force times distance (kcal/mol), distorted molecules. Atoms in the order of the SMILES, hydrogens last

C=C[C@H](N/C=C\S(C)(=O)=O)[N+](=O)[O-]

{"atoms": ["C", "C", "C", "N", "C", "C", "S", "C", "O", "O", "N", "O", "O", "H", "H", "H", "H", "H", "H", "H", "H", "H", "H"],
 "positions": [[2.089, 2.62, -1.887], [1.802, 1.62, -1.144], [0.635, 0.921, -1.205], [-0.047, 0.968, -0.067], [-1.471, 0.263, -0.276], [-2.062, -0.404, 0.741], [-1.296, -0.67, 2.379], [-0.721, -2.514, 1.922], [-0.239, 0.001, 2.475], [-2.318, -0.904, 3.292], [1.012, -0.502, -1.734], [1.359, -0.581, -3.086], [0.941, -1.47, -1.02], [3.237, 3.092, -1.632], [1.805, 2.777, -2.747], [2.314, 1.5, -0.106], [-0.084, 1.192, -2.226], [0.267, 0.689, 0.766], [-2.025, 0.302, -1.201], [-3.029, -0.767, 0.625], [0.01, -2.442, 1.264], [-0.341, -2.856, 3.09], [-1.743, -3.277, 1.663]],
 "displacements": [[-0.178, 0.007, 0.03], [-0.016, -0.09, -0.092], [0.06, 0.004, 0.081], [0.157, 0.171, 0.055], [-0.014, 0.012, -0.082], [0.048, 0.005, -0.038], [0.089, 0.167, 0.078], [0.049, -0.046, -0.106], [-0.002, -0.011, -0.037], [0.093, 0.001, -0.004], [-0.015, -0.012, 0.062], [0.073, -0.008, -0.105], [-0.161, -0.081, -0.043], [0.063, -0.074, 0.091], [0.064, -0.043, 0.093], [-0.034, 0.004, 0.026], [-0.084, -0.105, -0.099], [-0.01, 0.037, 0.008], [-0.063, -0.107, -0.061], [0.099, -0.03, -0.017], [0.051, -0.008, 0.041], [-0.034, -0.079, 0.127], [-0.14, -0.156, -0.12]],
 "forces": [[209.6, 33.9, 157.8], [77.0, 22.1, 105.6], [-91.6, -43.1, -136.8], [-189.5, -23.2, -72.7], [52.3, 13.2, 64.1], [47.5, 44.8, 13.0], [-353.9, -367.1, -165.1], [-135.0, -21.2, 159.9], [388.5, 273.7, 64.1], [-39.0, 23.2, 55.2], [27.2, -36.8, -118.4], [-32.1, 13.0, 127.6], [2.0, 7.1, 1.5], [-82.0, -19.0, -17.3], [-81.7, 42.4, -193.1], [-10.2, 1.4, -46.3], [45.7, -6.5, 69.0], [50.8, -26.2, 82.7], [16.0, 11.8, -10.1], [-32.7, -17.4, -1.7], [74.4, -2.5, -72.3], [-19.2, 16.7, -79.8], [75.9, 59.6, 13.1]],
 "work": [[16.2], [6.5], [8.4], [18.9], [2.9], [-1.0], [52.8], [11.3], [3.1], [1.9], [3.7], [7.9], [0.5], [2.7], [12.5], [0.4], [5.0], [0.4], [0.8], [1.3], [-0.4], [5.4], [10.7]]}

Sum of the work: 171.9 kcal/mol. Energy above the relaxed shape: 178.3 kcal/mol

C=C(C)[C@H](C)N=[N+]=[N-]

{"atoms": ["C", "C", "C", "C", "C", "N", "N", "N", "H", "H", "H", "H", "H", "H", "H", "H", "H"],
 "positions": [[-0.527, 0.721, 1.83], [-0.088, -0.029, 0.712], [0.531, -1.378, 0.827], [-0.395, 0.471, -0.644], [-1.057, -0.393, -1.571], [1.067, 0.824, -1.261], [1.698, 1.584, -0.596], [2.335, 2.348, -0.199], [-0.966, 1.599, 1.625], [-0.3, 0.388, 2.755], [0.702, -1.637, 1.786], [-0.103, -2.155, 0.458], [1.449, -1.414, 0.226], [-0.863, 1.377, -0.54], [-1.217, -0.012, -2.545], [-2.024, -0.698, -1.227], [-0.462, -1.424, -1.801]],
 "displacements": [[-0.039, 0.047, 0.048], [0.03, 0.027, -0.016], [-0.01, 0.018, -0.033], [-0.08, -0.014, 0.021], [-0.038, 0.083, 0.032], [0.063, 0.034, 0.034], [0.03, -0.029, 0.064], [-0.02, -0.01, -0.049], [-0.008, -0.042, -0.032], [0.039, 0.068, -0.038], [-0.05, -0.016, -0.117], [-0.005, 0.031, -0.005], [-0.026, 0.009, -0.073], [0.023, -0.038, 0.059], [-0.048, -0.006, 0.027], [-0.038, 0.06, -0.036], [-0.04, -0.05, -0.052]],
 "forces": [[55.4, -88.8, -122.7], [-45.9, 19.7, 71.0], [4.4, 23.2, -63.2], [99.7, 6.8, 13.2], [15.7, -107.2, -41.5], [-82.2, -71.6, -32.1], [-90.9, -86.4, -63.1], [132.7, 149.4, 98.5], [-36.6, 70.2, -5.4], [10.8, -18.3, 66.9], [21.1, -13.4, 74.5], [-14.4, -8.4, -13.4], [-2.6, -1.8, 6.2], [-28.9, 53.5, 0.1], [1.6, 21.0, -20.0], [-12.5, -3.3, 11.7], [-27.3, 55.3, 19.2]],
 "work": [[6.1], [1.0], [-1.2], [3.9], [5.4], [4.4], [2.1], [4.5], [1.2], [1.7], [4.8], [0.1], [0.2], [1.3], [0.4], [0.1], [1.3]]}

Sum of the work: 37.2 kcal/mol. Energy above the relaxed shape: 37.6 kcal/mol